Vibrations (computed, isolated molecules, harmonic):

C/C(=N/O)C1CC1, C5H9NO:

Harmonic vibrations (cm^-1): 58, 183, 237, 254, 304, 313, 399, 447, 601, 606, 724, 797, 842, 904, 944, 953, 1019, 1055, 1060, 1082, 1095, 1145, 1209, 1225, 1299, 1379, 1410, 1432, 1473, 1489, 1497, 1517, 1706, 3044, 3107, 3152, 3154, 3157, 3226, 3238, 3252, 3852
Zero-point energy: 85.5 kcal/mol
Entropy at 298.15 K (vibrations below 60 cm^-1 counted as 60): 354.1 J/(mol K)
Rotational constants (GHz): 4.172, 2.068, 1.560

C/C(=N/O)P(C)C, C4H10NOP:

Harmonic vibrations (cm^-1): 48, 162, 190, 202, 211, 246, 261, 269, 302, 333, 380, 528, 567, 609, 693, 726, 836, 886, 921, 945, 974, 1026, 1051, 1199, 1315, 1332, 1367, 1411, 1465, 1468, 1475, 1483, 1493, 1495, 1656, 3034, 3039, 3042, 3108, 3118, 3119, 3134, 3142, 3164, 3847
Zero-point energy: 87.6 kcal/mol
Entropy at 298.15 K (vibrations below 60 cm^-1 counted as 60): 392.1 J/(mol K)
Rotational constants (GHz): 2.739, 1.954, 1.298

C/C(=N/O)c1ccc(C)cc1, C9H11NO:

Harmonic vibrations (cm^-1): 30, 37, 88, 172, 183, 222, 277, 308, 338, 374, 410, 412, 453, 497, 605, 622, 653, 675, 732, 820, 834, 853, 952, 967, 989, 1007, 1040, 1041, 1060, 1064, 1109, 1138, 1210, 1246, 1299, 1328, 1346, 1382, 1414, 1417, 1443, 1488, 1491, 1497, 1500, 1555, 1615, 1663, 1692, 3039, 3044, 3106, 3110, 3128, 3152, 3173, 3174, 3197, 3226, 3843
Zero-point energy: 114.0 kcal/mol
Entropy at 298.15 K (vibrations below 60 cm^-1 counted as 60): 428.7 J/(mol K)
Rotational constants (GHz): 2.401, 0.676, 0.561

C/C(=N\O)c1ccc(C)cc1, C9H11NO:

Harmonic vibrations (cm^-1): 10, 26, 71, 88, 157, 219, 310, 332, 352, 375, 412, 416, 449, 506, 568, 596, 650, 728, 743, 822, 834, 854, 947, 967, 992, 1006, 1031, 1039, 1053, 1064, 1102, 1136, 1205, 1245, 1309, 1325, 1341, 1401, 1408, 1417, 1437, 1490, 1497, 1498, 1500, 1558, 1613, 1662, 1681, 3039, 3054, 3106, 3127, 3128, 3160, 3173, 3174, 3198, 3211, 3846
Zero-point energy: 113.9 kcal/mol
Entropy at 298.15 K (vibrations below 60 cm^-1 counted as 60): 435.6 J/(mol K)
Rotational constants (GHz): 3.272, 0.566, 0.491

C/C(=N\O)c1ccccc1, C8H9NO:

Harmonic vibrations (cm^-1): 30, 77, 123, 175, 304, 338, 386, 398, 411, 440, 499, 570, 626, 654, 706, 772, 774, 860, 936, 949, 992, 1008, 1017, 1028, 1048, 1053, 1106, 1106, 1174, 1202, 1311, 1328, 1355, 1401, 1410, 1479, 1491, 1498, 1538, 1624, 1652, 1682, 3054, 3127, 3161, 3182, 3189, 3199, 3208, 3215, 3846
Zero-point energy: 96.8 kcal/mol
Entropy at 298.15 K (vibrations below 60 cm^-1 counted as 60): 394.9 J/(mol K)
Rotational constants (GHz): 3.350, 0.822, 0.674

C/C(=N\O)c1ccco1, C6H7NO2:

Harmonic vibrations (cm^-1): 29, 92, 149, 174, 311, 317, 416, 419, 460, 534, 607, 676, 734, 749, 831, 889, 900, 913, 966, 1027, 1044, 1053, 1099, 1136, 1195, 1262, 1320, 1393, 1410, 1428, 1487, 1492, 1536, 1623, 1675, 3060, 3125, 3175, 3262, 3278, 3293, 3846
Zero-point energy: 77.8 kcal/mol
Entropy at 298.15 K (vibrations below 60 cm^-1 counted as 60): 379.6 J/(mol K)
Rotational constants (GHz): 4.422, 1.049, 0.852